## Geometry, computed (isolated molecules, Å, at the energy minimum)

27
C14H7N5O
H 0.715 3.988 -3.373
N -1.935 -4.477 1.208
C 1.386 0.880 0.940
C -0.961 -2.417 1.893
H -2.102 -3.788 3.135
C 0.468 -0.285 1.243
H -1.050 -1.482 3.853
C -0.476 -2.235 0.589
C -1.316 2.313 -2.981
H 3.024 2.714 0.016
N 0.039 -0.352 2.534
C 0.851 3.355 -2.509
N -0.715 -3.145 -0.384
C 1.992 3.459 -1.722
C -0.676 -1.406 2.838
H -0.737 0.860 -0.842
C 0.026 1.587 -1.070
H -1.620 -4.930 -0.785
H 2.754 4.181 -1.975
O 2.295 1.103 1.708
C 1.171 1.699 -0.286
N 0.243 -1.130 0.265
C -0.132 2.422 -2.177
C -1.703 -3.591 2.145
N -2.273 2.227 -3.627
C -1.418 -4.192 -0.021
C 2.149 2.640 -0.614
SMILES: N#Cc1cccc(C(=O)c2ncc3cncnc3n2)c1

25
C9H11N5
N -1.961 1.660 -2.810
C -0.511 0.315 -1.611
C 2.091 -0.717 2.645
H 0.416 -3.250 2.545
N 0.805 -2.331 2.437
N 1.938 -1.987 3.019
N 0.200 -1.398 1.717
H -0.342 1.072 1.031
N -0.722 1.341 -2.439
H 2.942 -0.145 2.969
C -2.982 0.945 -2.349
H 1.073 1.771 1.794
C 0.924 0.068 -1.244
H -1.343 -1.260 -0.401
C -1.555 -0.457 -1.093
H 1.526 0.157 -2.147
H -3.697 -0.679 -1.125
H 1.032 -0.947 -0.861
H -3.955 1.262 -2.697
C 0.736 0.958 1.151
H 1.276 2.081 -0.603
C -2.835 -0.133 -1.479
H 2.505 0.938 -0.076
C 1.008 -0.340 1.834
C 1.430 1.076 -0.210
SMILES: c1cnnc(CCCc2cn[nH]n2)c1